**Vibrations, computed (isolated molecules, harmonic)**

**C=C[C@@H](C#N)N/C=C/B(O)O, C6H9BN2O2**

Frequencies (harmonic, cm-1): 40, 48, 66, 118, 137, 146, 194, 206, 279, 338, 390, 419, 460, 486, 497, 547, 562, 596, 654, 663, 674, 818, 867, 903, 972, 996, 1001, 1010, 1018, 1037, 1064, 1131, 1217, 1256, 1311, 1321, 1358, 1367, 1412, 1420, 1457, 1517, 1677, 1697, 2288, 3043, 3150, 3154, 3182, 3185, 3250, 3621, 3867, 3901
Zero-point energy: 97.2 kcal/mol
Entropy at 298.15 K (vibrations below 60 cm^-1 counted as 60): 455.0 J/(mol K)
Rotational constants (GHz): 2.510, 0.469, 0.424

**C=C[C@@H](C#N)N/C=C/C(C)C, C9H14N2**

Frequencies (harmonic, cm-1): 39, 49, 70, 105, 129, 155, 199, 230, 242, 272, 287, 305, 368, 402, 442, 472, 530, 596, 618, 669, 676, 823, 868, 897, 929, 958, 968, 969, 972, 1001, 1018, 1062, 1129, 1138, 1166, 1208, 1220, 1290, 1315, 1320, 1340, 1344, 1361, 1399, 1401, 1419, 1456, 1493, 1496, 1506, 1509, 1516, 1695, 1724, 2284, 3025, 3027, 3030, 3041, 3099, 3105, 3115, 3119, 3146, 3155, 3173, 3183, 3250, 3579
Zero-point energy: 134.5 kcal/mol
Entropy at 298.15 K (vibrations below 60 cm^-1 counted as 60): 467.0 J/(mol K)
Rotational constants (GHz): 2.269, 0.507, 0.450